## Geometry and vibrations (calculated, gas phase, Å, at the energy minimum)

### CC#CC[C@@H](C#N)c1ccc(C#N)cc1, C13H10N2

Frequencies (harmonic, cm-1): 22, 27, 40, 58, 75, 109, 145, 160, 180, 231, 265, 322, 331, 372, 378, 407, 446, 474, 541, 554, 563, 644, 652, 692, 738, 778, 833, 852, 856, 895, 975, 985, 991, 1041, 1047, 1057, 1058, 1133, 1175, 1200, 1210, 1225, 1234, 1251, 1309, 1336, 1369, 1378, 1420, 1447, 1481, 1491, 1492, 1549, 1615, 1661, 2281, 2297, 2325, 3050, 3051, 3066, 3098, 3126, 3128, 3178, 3197, 3211, 3213
Zero-point energy: 5.207 eV
Entropy at 298.15 K (vibrations below 60 cm^-1 counted as 60): 512.2 J/(mol K)
Rotational constants (GHz): 0.906, 0.364, 0.314

25
CC#CC[C@@H](C#N)c1ccc(C#N)cc1
C 2.1660 1.7101 -2.6282
C 0.8330 1.1995 -2.3256
C -0.2688 0.7787 -2.0764
C -1.5727 0.2155 -1.7439
C -1.4574 -1.0503 -0.8591
C -0.7568 -2.1118 -1.5878
N -0.1966 -2.9398 -2.1681
C -0.7917 -0.7408 0.4637
C 0.5763 -0.9166 0.6543
C 1.1671 -0.5598 1.8581
C 0.3866 -0.0222 2.8817
C 0.9957 0.3515 4.1257
N 1.4877 0.6575 5.1284
C -0.9863 0.1522 2.7001
C -1.5658 -0.2075 1.4933
H 2.6833 1.9962 -1.7143
H 2.1052 2.5843 -3.2733
H 2.7592 0.9523 -3.1360
H -2.1156 -0.0396 -2.6543
H -2.1694 0.9462 -1.1967
H -2.4696 -1.4094 -0.6651
H 1.1800 -1.3363 -0.1381
H 2.2279 -0.6956 2.0092
H -1.5864 0.5609 3.4996
H -2.6309 -0.0753 1.3530

### CC#CC[C@@H](C#N)c1cccs1, C10H9NS

Frequencies (harmonic, cm-1): 6, 27, 40, 62, 112, 144, 165, 222, 270, 296, 305, 373, 417, 470, 501, 562, 589, 614, 712, 747, 764, 819, 848, 860, 873, 923, 1000, 1052, 1058, 1059, 1069, 1099, 1152, 1175, 1215, 1267, 1297, 1352, 1364, 1396, 1420, 1482, 1484, 1492, 1492, 1580, 2297, 2322, 3051, 3052, 3060, 3101, 3127, 3128, 3214, 3229, 3257
Zero-point energy: 4.344 eV
Entropy at 298.15 K (vibrations below 60 cm^-1 counted as 60): 471.5 J/(mol K)
Rotational constants (GHz): 1.828, 0.407, 0.348

21
CC#CC[C@@H](C#N)c1cccs1
C -2.3390 -3.6577 1.6663
C -1.6293 -2.4021 1.4436
C -1.0531 -1.3588 1.2606
C -0.3441 -0.1168 0.9717
C 0.2990 -0.1322 -0.4347
C -0.7401 -0.2667 -1.4610
N -1.5690 -0.3372 -2.2634
C 1.1128 1.1074 -0.6906
C 0.8057 2.1822 -1.4757
C 1.8046 3.1948 -1.4338
C 2.8478 2.8655 -0.6196
S 2.6254 1.3270 0.0997
H -1.7685 -4.3144 2.3199
H -2.5031 -4.1731 0.7219
H -3.3079 -3.4741 2.1259
H 0.4517 0.0451 1.6991
H -1.0201 0.7364 1.0356
H 0.9359 -1.0163 -0.5037
H -0.0953 2.2360 -2.0685
H 1.7509 4.1192 -1.9867
H 3.7357 3.4358 -0.4066

### CC(=O)[C@@H](C#N)CC(C)(C)C, C9H15NO

Frequencies (harmonic, cm-1): 23, 31, 76, 133, 142, 162, 206, 241, 254, 276, 297, 302, 338, 370, 403, 424, 456, 468, 528, 579, 618, 759, 808, 849, 930, 950, 953, 961, 979, 991, 1029, 1056, 1079, 1109, 1182, 1218, 1232, 1265, 1293, 1297, 1355, 1380, 1401, 1405, 1408, 1435, 1469, 1483, 1487, 1487, 1492, 1495, 1516, 1517, 1524, 1788, 2289, 3024, 3025, 3028, 3031, 3046, 3051, 3098, 3102, 3104, 3104, 3107, 3109, 3110, 3122, 3172
Zero-point energy: 6.102 eV
Entropy at 298.15 K (vibrations below 60 cm^-1 counted as 60): 467.6 J/(mol K)
Rotational constants (GHz): 1.613, 0.729, 0.578

26
CC(=O)[C@@H](C#N)CC(C)(C)C
C 0.3320 -3.1500 1.9796
C -0.4830 -2.1562 1.2025
O -1.6779 -2.2505 1.0741
C 0.2680 -0.9414 0.6076
C 1.6206 -1.3299 0.2050
N 2.6772 -1.6689 -0.1209
C -0.5128 -0.2615 -0.5222
C -0.2506 1.2381 -0.7221
C -0.7051 2.0276 0.5045
C -1.0824 1.6791 -1.9255
C 1.2226 1.5275 -1.0002
H -0.3320 -3.8269 2.5062
H 0.9698 -3.7108 1.2969
H 0.9933 -2.6398 2.6798
H 0.3749 -0.2546 1.4547
H -1.5698 -0.4083 -0.3004
H -0.3052 -0.7933 -1.4534
H -1.7507 1.8213 0.7377
H -0.6034 3.0976 0.3209
H -0.1065 1.7964 1.3868
H -2.1435 1.4894 -1.7573
H -0.9536 2.7462 -2.1090
H -0.7798 1.1423 -2.8255
H 1.8538 1.2916 -0.1429
H 1.3576 2.5858 -1.2263
H 1.5863 0.9491 -1.8504

### CC(=O)[C@@H](C#N)CC(F)F, C6H7F2NO

Frequencies (harmonic, cm-1): 25, 46, 100, 110, 130, 145, 241, 269, 329, 421, 427, 486, 542, 558, 582, 632, 763, 893, 972, 975, 1029, 1080, 1116, 1140, 1153, 1204, 1251, 1274, 1334, 1368, 1405, 1415, 1443, 1474, 1478, 1485, 1789, 2293, 3048, 3055, 3080, 3120, 3137, 3156, 3174
Zero-point energy: 3.419 eV
Entropy at 298.15 K (vibrations below 60 cm^-1 counted as 60): 428.8 J/(mol K)
Rotational constants (GHz): 1.915, 0.846, 0.694

17
CC(=O)[C@@H](C#N)CC(F)F
C 0.3064 2.2382 0.9785
C -0.2975 0.8931 0.7029
O -1.4092 0.5777 1.0504
C 0.5699 -0.1018 -0.0928
C 1.8556 -0.2744 0.5857
N 2.8568 -0.4055 1.1490
C -0.1118 -1.4513 -0.3119
C -1.3060 -1.3557 -1.2289
F -0.9408 -0.7363 -2.3902
F -1.7064 -2.6091 -1.5557
H 0.6255 2.6986 0.0430
H 1.1942 2.1235 1.6001
H -0.4196 2.8702 1.4781
H 0.7793 0.3622 -1.0606
H 0.5934 -2.1422 -0.7722
H -0.4364 -1.8680 0.6393
H -2.1535 -0.8190 -0.8147